Enthalpies of isomers (calculated, isolated molecules, 298.15 K):

C13H15ClO (±0.2 kcal/mol)

| isomer | enthalpy above the lowest of these (kcal/mol) |
| --- | --- |
| O=C1CC[C@H](Cl)C[C@@H]1Cc1ccccc1 | 0.5 |
| O=C1CC[C@H](Cl)C[C@H]1Cc1ccccc1 | 0.0 |

C5H5N3O2 (±0.5 kcal/mol)

| isomer | enthalpy above the lowest of these (kcal/mol) |
| --- | --- |
| C=C/C(=N\O)c1cnno1 | 90.9 |
| Cc1ccc([N+](=O)[O-])nn1 | 87.6 |
| COc1nncn1C#CO | 84.3 |
| O/N=C/c1cc(O)cnn1 | 60.4 |
| COC(=O)c1ccnnn1 | 45.8 |
| O/N=C\Oc1ncccn1 | 44.9 |
| O/N=C/c1cnc(O)nc1 | 31.3 |
| O/N=C/c1cncnc1O | 29.5 |
| CC(=O)C(=O)c1nnc[nH]1 | 18.7 |
| Cc1nncnc1C(=O)O | 14.1 |
| Nc1ccc(C(=O)O)nn1 | 1.0 |
| NC(=O)c1ccc(O)nn1 | 0.0 |

C7H12S (±0.18 kcal/mol)

| isomer | enthalpy above the lowest of these (kcal/mol) |
| --- | --- |
| CS/C=C/CC1CC1 | 0.4 |
| CS/C=C\CC1CC1 | 0.0 |

C10H12OS (±0.2 kcal/mol)

| isomer | enthalpy above the lowest of these (kcal/mol) |
| --- | --- |
| C#CC/C=C\S[C@H](C=C)[C@H]1CO1 | 0.9 |
| C#CC/C=C/S[C@H](C=C)[C@H]1CO1 | 0.7 |
| C#CC/C=C\S[C@H](C=C)[C@@H]1CO1 | 0.2 |
| C#CC/C=C/S[C@H](C=C)[C@@H]1CO1 | 0.0 |

C13H16O2 (±0.7 kcal/mol)

| isomer | enthalpy above the lowest of these (kcal/mol) |
| --- | --- |
| CC(=O)O[C@H]1CC[C@@H]1c1ccc(C)cc1 | 21.6 |
| COC(=O)[C@H]1CC[C@@H](c2ccccc2)C1 | 10.4 |
| CC(=O)O[C@H]1CC[C@H](c2ccccc2)C1 | 6.4 |
| O=C(O)C[C@H]1CC[C@@H](c2ccccc2)C1 | 0.7 |
| O=C(O)[C@H]1CC[C@@H](Cc2ccccc2)C1 | 0.0 |

C6H7NOS (±0.19 kcal/mol)

| isomer | enthalpy above the lowest of these (kcal/mol) |
| --- | --- |
| S[N@]1C[C@H]1c1ccco1 | 0.0 |
| S[N@]1C[C@@H]1c1ccco1 | 0.0 |